Enthalpies of isomers, calculated (isolated molecules, 298.15 K):

C14H14N4O3 (±0.3 kcal/mol):

isomer	ΔH relative to the lowest isomer listed (kcal/mol)
O=[N+]([O-])[C@H](CCc1nccnc1/C=N/O)c1ccccc1	0.0
O=[N+]([O-])[C@H](CCc1nccnc1/C=N\O)c1ccccc1	4.1

C9H14N4O2 (±0.2 kcal/mol):

isomer	ΔH relative to the lowest isomer listed (kcal/mol)
CN(C)c1nc(N)cc(CO)c1/C=N/O	0.0
CN(C)c1nc(N)cc(CO)c1/C=N\O	3.2

C14H15F3N4O2 (±1 kcal/mol):

isomer	ΔH relative to the lowest isomer listed (kcal/mol)
N#Cc1cccc(NC(=O)N[C@H]2CN(CCO)[C@@H]2C(F)(F)F)c1	0.0
CN(O)c1cc(N(C)c2cccc(C(F)(F)F)c2)cn1C(N)=O	19.5

C4H4ClNO2S2 (±0.5 kcal/mol):

isomer	ΔH relative to the lowest isomer listed (kcal/mol)
CS(=O)(=O)c1nc(Cl)cs1	0.0
CS(=O)(=O)c1csc(Cl)n1	0.0

C15H24N3O3P (±0.3 kcal/mol):

isomer	ΔH relative to the lowest isomer listed (kcal/mol)
CO[C@]1(NN)[C@H]2CC[C@H]2[C@@]1(O)Oc1cc(P(C)C)ccc1N	0.0
CO[C@]1(NN)[C@H]2CC[C@H]2[C@]1(O)Oc1cc(P(C)C)ccc1N	2.8

C8H13F3O3Si (±0.2 kcal/mol):

isomer	ΔH relative to the lowest isomer listed (kcal/mol)
C[Si](C)(C)/C=C/C(=O)OCOC(F)(F)F	0.0
C[Si](C)(C)/C=C\C(=O)OCOC(F)(F)F	0.8